**Computed electron affinities of radicals (gas phase, 298.15 K, ±0.02 eV)**

| radical | anion | electron affinity (eV) |
| --- | --- | --- |
| C=CCOC=CC[O] | C=CCOC=CC[O-] | 2.004 |
| [C]#Cc1cncc(S)c1 | [C-]#Cc1cncc(S)c1 | 3.547 |
| C#Cc1cncc([S])c1 | C#Cc1cncc([S-])c1 | 2.801 |
| C=CC[CH]C(=O)C=CF | C=CC[CH-]C(=O)C=CF | 2.192 |
| CC(C)(CBr)C([NH])=O | CC(C)(CBr)C([NH-])=O | 3.253 |
| [O]N=Cc1nccnn1 | [O-]N=Cc1nccnn1 | 2.271 |
| C=CC([S])OC(C)=N | C=CC([S-])OC(C)=N | 2.582 |